Electron affinities of radicals (calculated, isolated molecules, 298.15 K, ±0.02 eV)

radical: anion; electron affinity (eV)
[NH]CC1CCCC1F: [NH-]CC1CCCC1F; 1.084
[NH]CC1CCCC1N: [NH-]CC1CCCC1N; 1.037
[NH]C1CCCC1CN: [NH-]C1CCCC1CN; 1.119
NCC1CCCC1[O]: NCC1CCCC1[O-]; 2.219